Computed electron affinities of radicals (gas phase, 298.15 K, ±2 kJ/mol)

radical                        anion                           electron affinity (kJ/mol)
[NH]CC1CCC(CN)CC1              [NH-]CC1CCC(CN)CC1              74.7
COC(=O)CNC(=O)c1cccc(C[NH])c1  COC(=O)CNC(=O)c1cccc(C[NH-])c1  126.2
COC(=O)[CH]NC(=O)c1cccc(CN)c1  COC(=O)[CH-]NC(=O)c1cccc(CN)c1  174.7
[CH2]S(=O)(=O)c1c[nH]c(F)c1    [CH2-]S(=O)(=O)c1c[nH]c(F)c1    211.9
COC(=O)C[N]C(=O)c1cccc(CN)c1   COC(=O)C[N-]C(=O)c1cccc(CN)c1   309.7
CS(=O)(=O)C1=C[N]C(F)=C1       CS(=O)(=O)c1c[n-]c(F)c1         318.2